Reaction thermochemistry, calculated (isolated molecules, 298.15 K, ±1 kcal/mol)

{"reaction": "C=C(COC=Cc1ccc(F)cc1)C1CCC1 + BrBr = C=C(COC(Br)C(Br)c1ccc(F)cc1)C1CCC1", "type": "addition of bromine to the C=C bond", "heat_of_reaction_kcal_per_mol": -25.3, "gibbs_energy_of_reaction_kcal_per_mol": -13.0}
{"reaction": "C=C(COC=Cc1ccc(F)cc1)C1CCC1 + Br = Fc1ccc(C=COCC(CBr)C2CCC2)cc1", "type": "addition of hydrogen bromide to the C=C bond", "heat_of_reaction_kcal_per_mol": -16.4, "gibbs_energy_of_reaction_kcal_per_mol": -5.6}
{"reaction": "C=C(COC=Cc1ccc(F)cc1)C1CCC1 + [H][H] = C=C(COC=Cc1ccc(F)cc1)C(C)CC", "type": "opening of the four-membered ring with hydrogen", "heat_of_reaction_kcal_per_mol": -33.1, "gibbs_energy_of_reaction_kcal_per_mol": -25.6}
{"reaction": "C=C(COC=Cc1ccc(F)cc1)C1CCC1 + [H][H] = CC(COC=Cc1ccc(F)cc1)C1CCC1", "type": "hydrogenation of the C=C bond", "heat_of_reaction_kcal_per_mol": -29.2, "gibbs_energy_of_reaction_kcal_per_mol": -20.8}
{"reaction": "C=C(COC=Cc1ccc(F)cc1)C1CCC1 + O[N+](=O)[O-] = C=C(COC=Cc1ccc(F)c([N+](=O)[O-])c1)C1CCC1 + O", "type": "nitration of the aromatic ring with nitric acid", "heat_of_reaction_kcal_per_mol": -22.8, "gibbs_energy_of_reaction_kcal_per_mol": -21.4}
{"reaction": "C=C(COC=Cc1ccc(F)cc1)C1CCC1 + Br = C=C(COCC(Br)c1ccc(F)cc1)C1CCC1", "type": "addition of hydrogen bromide to the C=C bond", "heat_of_reaction_kcal_per_mol": -10.2, "gibbs_energy_of_reaction_kcal_per_mol": 1.1}
{"reaction": "C=C(COC=Cc1ccc(F)cc1)C1CCC1 + C=CC=C = C=C(COC1CC=CCC1c1ccc(F)cc1)C1CCC1", "type": "Diels-Alder reaction with 1,3-butadiene", "heat_of_reaction_kcal_per_mol": -36.4, "gibbs_energy_of_reaction_kcal_per_mol": -20.8}
{"reaction": "C=C(COC=Cc1ccc(F)cc1)C1CCC1 + Cl = C=C(COCC(Cl)c1ccc(F)cc1)C1CCC1", "type": "addition of hydrogen chloride to the C=C bond", "heat_of_reaction_kcal_per_mol": -8.3, "gibbs_energy_of_reaction_kcal_per_mol": 2.5}
{"reaction": "CCOc1nc2nsnc2c(N)c1C(=O)Nc1nnon1 + C = CCOc1nc2nsnc2c(N)c1C + O=CNc1nnon1", "type": "exchange of groups with methane", "heat_of_reaction_kcal_per_mol": 14.2, "gibbs_energy_of_reaction_kcal_per_mol": 9.7}
{"reaction": "CCOc1nc2nsnc2c(N)c1C(=O)Nc1nnon1 + ClCl = CC(Cl)Oc1nc2nsnc2c(N)c1C(=O)Nc1nnon1 + Cl", "type": "chlorination of a saturated carbon", "heat_of_reaction_kcal_per_mol": -29.0, "gibbs_energy_of_reaction_kcal_per_mol": -28.1}
{"reaction": "CCOc1nc2nsnc2c(N)c1C(=O)Nc1nnon1 + ClCl = Nc1c(C(=O)Nc2nnon2)c(OCCCl)nc2nsnc12 + Cl", "type": "chlorination of a saturated carbon", "heat_of_reaction_kcal_per_mol": -26.9, "gibbs_energy_of_reaction_kcal_per_mol": -25.8}
{"reaction": "CCOc1nc2nsnc2c(N)c1C(=O)Nc1nnon1 + C = CC + COc1nc2nsnc2c(N)c1C(=O)Nc1nnon1", "type": "exchange of groups with methane", "heat_of_reaction_kcal_per_mol": 6.2, "gibbs_energy_of_reaction_kcal_per_mol": 5.4}
{"reaction": "CCOc1nc2nsnc2c(N)c1C(=O)Nc1nnon1 + O = CCOc1nc2nsnc2c(N)c1C(=O)O + Nc1nnon1", "type": "hydrolysis of the C(=O)-N bond", "heat_of_reaction_kcal_per_mol": -0.7, "gibbs_energy_of_reaction_kcal_per_mol": -2.4}
{"reaction": "NN(C(F)F)C(Nc1ccsn1)C1CC1CO + ClCl = NN(C(F)F)C(Nc1ccsn1)C1C(Cl)C1CO + Cl", "type": "chlorination of a saturated carbon", "heat_of_reaction_kcal_per_mol": -26.1, "gibbs_energy_of_reaction_kcal_per_mol": -26.4}
{"reaction": "NN(C(F)F)C(Nc1ccsn1)C1CC1CO = NN(C(F)F)C(Nc1ccsn1)C1CC1C=O + [H][H]", "type": "loss of hydrogen from the alcohol", "heat_of_reaction_kcal_per_mol": 19.3, "gibbs_energy_of_reaction_kcal_per_mol": 8.9}
{"reaction": "NN(C(F)F)C(Nc1ccsn1)C1CC1CO + ClCl = NN(C(F)F)C(Nc1nscc1Cl)C1CC1CO + Cl", "type": "chlorination of the aromatic ring", "heat_of_reaction_kcal_per_mol": -25.8, "gibbs_energy_of_reaction_kcal_per_mol": -27.1}
{"reaction": "NN(C(F)F)C(Nc1ccsn1)C1CC1CO + [H][H] = CC(CCO)C(Nc1ccsn1)N(N)C(F)F", "type": "opening of the three-membered ring with hydrogen", "heat_of_reaction_kcal_per_mol": -30.9, "gibbs_energy_of_reaction_kcal_per_mol": -23.3}
{"reaction": "NN(C(F)F)C(Nc1ccsn1)C1CC1CO + O[N+](=O)[O-] = NN(C(F)F)C(Nc1nscc1[N+](=O)[O-])C1CC1CO + O", "type": "nitration of the aromatic ring with nitric acid", "heat_of_reaction_kcal_per_mol": -25.9, "gibbs_energy_of_reaction_kcal_per_mol": -25.5}
{"reaction": "NN(C(F)F)C(Nc1ccsn1)C1CC1CO + C = CC1CC1C(Nc1ccsn1)N(N)C(F)F + CO", "type": "exchange of groups with methane", "heat_of_reaction_kcal_per_mol": 9.1, "gibbs_energy_of_reaction_kcal_per_mol": 5.5}
{"reaction": "NN(C(F)F)C(Nc1ccsn1)C1CC1CO + O[N+](=O)[O-] = NN(C(F)F)C(Nc1cc([N+](=O)[O-])sn1)C1CC1CO + O", "type": "nitration of the aromatic ring with nitric acid", "heat_of_reaction_kcal_per_mol": -19.6, "gibbs_energy_of_reaction_kcal_per_mol": -19.6}
{"reaction": "NN(C(F)F)C(Nc1ccsn1)C1CC1CO = C=C1CC1C(Nc1ccsn1)N(N)C(F)F + O", "type": "loss of water", "heat_of_reaction_kcal_per_mol": 21.6, "gibbs_energy_of_reaction_kcal_per_mol": 8.9}